Geometry and vibrations, calculated (isolated molecules, Å, at the energy minimum):

Cc1nncc2c(N)ccc(N(C)C)c12, C11H14N4

Frequencies (harmonic, cm-1): 53, 95, 121, 159, 172, 197, 223, 254, 276, 284, 302, 315, 336, 365, 402, 424, 458, 472, 491, 524, 542, 596, 631, 638, 678, 689, 735, 814, 822, 845, 925, 930, 937, 948, 1012, 1034, 1063, 1077, 1081, 1120, 1127, 1172, 1185, 1212, 1238, 1252, 1282, 1322, 1365, 1374, 1385, 1410, 1420, 1444, 1466, 1473, 1488, 1493, 1499, 1506, 1507, 1514, 1531, 1592, 1638, 1646, 1674, 2956, 2968, 3064, 3078, 3078, 3131, 3136, 3138, 3157, 3173, 3178, 3209, 3560, 3658
Zero-point energy: 632 kJ/mol
Entropy at 298.15 K (vibrations below 60 cm^-1 counted as 60): 472.9 J/(mol K)
Rotational constants (GHz): 0.841, 0.604, 0.376

29
Cc1nncc2c(N)ccc(N(C)C)c12
C 0.2494 0.5579 1.7597
N -0.2308 -0.5673 -1.7716
H -0.1293 1.0458 -3.0923
H -0.5085 -2.5211 -2.4631
C 1.3731 0.9614 -0.7327
C 0.2666 0.1387 -0.6506
H -2.7015 -0.2383 -0.9440
N 1.9673 1.9561 2.7868
H 1.8573 1.1092 -1.6867
H 1.3116 2.2676 3.4846
C -2.6046 -1.0315 -0.2074
C 0.1130 -0.0144 -3.0660
H -0.4766 -0.5255 -3.8257
C 0.0882 -1.9894 -1.7222
N -1.3857 -0.4936 3.1851
C -0.3064 0.2223 3.0203
H 1.1513 -2.1691 -1.9326
C 1.9062 1.6158 0.3884
H -2.3004 -1.9290 -0.7412
C 1.3824 1.4065 1.6434
H 2.6321 2.6830 2.5788
N -2.0965 -0.8540 2.0852
H -0.1356 -2.3936 -0.7383
H -3.5595 -1.2193 0.2752
C -0.3619 -0.0105 0.6222
H 0.1928 0.5154 3.9349
H 1.1737 -0.1423 -3.3255
H 2.7624 2.2664 0.2644
C -1.6304 -0.6469 0.8708

Cc1nncc2c1[C@H](CO)[C@H](C)[C@H]2Br, C10H13BrN2O

Frequencies (harmonic, cm-1): 59, 69, 94, 102, 127, 149, 189, 202, 222, 237, 255, 275, 307, 314, 401, 443, 476, 501, 546, 571, 627, 675, 707, 792, 803, 840, 863, 924, 938, 976, 987, 1027, 1047, 1054, 1067, 1083, 1111, 1131, 1176, 1189, 1195, 1208, 1226, 1250, 1261, 1308, 1318, 1334, 1366, 1377, 1387, 1414, 1417, 1446, 1469, 1490, 1499, 1503, 1513, 1530, 1613, 1624, 3017, 3039, 3040, 3041, 3057, 3059, 3104, 3114, 3118, 3125, 3154, 3194, 3859
Zero-point energy: 576 kJ/mol
Entropy at 298.15 K (vibrations below 60 cm^-1 counted as 60): 493.4 J/(mol K)
Rotational constants (GHz): 0.742, 0.417, 0.301

27
Cc1nncc2c1[C@H](CO)[C@H](C)[C@H]2Br
C 0.6464 1.5273 -0.1064
H 0.6864 3.6389 0.2831
H 1.5800 2.6839 1.4619
H 1.8565 -2.6971 0.2886
H -1.9746 -0.0606 -3.1403
N -0.6237 -2.6712 -1.7325
H -1.8831 0.2086 2.4603
C 0.6809 2.7061 0.8458
C -0.0327 0.0072 1.8681
C 0.0448 -0.7329 -0.5242
H 1.7343 -0.1851 0.7176
H 0.8605 -4.0344 -0.3207
H 0.0185 -1.0228 2.2296
C -0.5969 1.4813 -1.0073
C 0.8365 -3.0527 0.1430
Br -0.4413 2.6749 -2.5393
H 0.4536 0.6526 2.6047
H 0.3747 -3.1457 1.1265
O -1.3825 0.4029 1.6669
C -1.3840 -0.6009 -2.4131
C -0.6914 0.0389 -1.3933
H -1.4911 1.8125 -0.4855
N -1.3464 -1.9222 -2.5668
H -0.1896 2.7061 1.5004
C 0.0590 -2.1143 -0.7270
C 0.6990 0.1135 0.5382
H 1.5060 1.5851 -0.7784

Cc1nncc2c1[C@H](CO)[C@@H](C)[C@H]2Br, C10H13BrN2O

Frequencies (harmonic, cm-1): 50, 63, 86, 111, 167, 172, 182, 218, 229, 239, 268, 299, 310, 328, 418, 475, 485, 518, 529, 576, 624, 667, 698, 730, 806, 841, 852, 933, 944, 973, 981, 995, 1050, 1063, 1072, 1086, 1113, 1132, 1165, 1184, 1199, 1212, 1221, 1240, 1260, 1312, 1334, 1354, 1371, 1382, 1398, 1416, 1418, 1424, 1465, 1492, 1498, 1503, 1504, 1524, 1609, 1617, 3008, 3024, 3038, 3043, 3053, 3104, 3104, 3117, 3128, 3139, 3154, 3190, 3821
Zero-point energy: 576 kJ/mol
Entropy at 298.15 K (vibrations below 60 cm^-1 counted as 60): 488.4 J/(mol K)
Rotational constants (GHz): 0.715, 0.439, 0.311

27
Cc1nncc2c1[C@H](CO)[C@@H](C)[C@H]2Br
C 1.8831 -0.5486 -0.4812
H -0.1296 -2.0057 -2.4201
H 0.4340 -3.0373 -1.1098
H -3.3105 0.2632 1.8344
C 0.6155 0.2981 -0.4670
N -2.3201 -2.1574 -0.1021
Br -1.7121 2.9486 -0.1100
C -0.6564 -0.4493 -0.1364
O 2.0795 -1.2621 0.7267
H 1.4324 3.3393 1.1041
N -3.0567 -1.4585 0.7600
C -0.8137 1.6059 1.0207
C 1.4694 2.6115 0.2942
H -0.9535 1.9785 2.0297
C -1.1527 -1.6870 -0.5598
H 1.0890 0.8945 1.5112
C -1.4410 0.2832 0.7302
H 0.5093 0.7702 -1.4512
H 2.5133 2.3401 0.1402
C 0.6519 1.3815 0.6323
H -1.1318 -3.3583 -1.8561
H 1.3658 -1.8970 0.8269
H 1.0999 3.0935 -0.6092
H 2.7486 0.1049 -0.5804
C -2.6464 -0.2574 1.1578
H 1.8837 -1.2232 -1.3389
C -0.4510 -2.5712 -1.5460

Cc1nncc2c1CCCN2C#N, C9H10N4

Frequencies (harmonic, cm-1): 54, 92, 121, 137, 154, 226, 266, 279, 310, 388, 416, 461, 499, 518, 537, 560, 579, 605, 668, 762, 834, 877, 889, 922, 924, 935, 1013, 1056, 1058, 1085, 1101, 1159, 1198, 1226, 1235, 1236, 1272, 1326, 1353, 1367, 1390, 1398, 1417, 1423, 1477, 1484, 1494, 1495, 1500, 1520, 1604, 1628, 2285, 3030, 3032, 3040, 3058, 3094, 3103, 3114, 3125, 3160, 3188
Zero-point energy: 483 kJ/mol
Entropy at 298.15 K (vibrations below 60 cm^-1 counted as 60): 433.5 J/(mol K)
Rotational constants (GHz): 1.329, 0.726, 0.479

23
Cc1nncc2c1CCCN2C#N
H 1.1608 -2.8679 -0.9249
N -0.2854 -4.0700 1.2895
C 0.1983 0.3313 -0.4270
C -0.5631 1.2444 0.4938
C 0.8568 0.7957 -1.5762
C 0.8100 2.2439 -1.9571
C -0.3093 -2.9226 1.1087
C 0.2932 -1.0265 -0.1819
C -1.2814 -0.8064 1.7223
C -0.7476 0.6053 1.8648
H -2.2581 -0.8016 1.2315
H -0.0369 2.1937 0.5878
H -1.4394 1.1895 2.4693
H -1.5381 1.4737 0.0546
H 1.2911 2.3703 -2.9217
N 1.5526 0.0081 -2.3955
H -1.3837 -1.2953 2.6877
H 1.3301 2.8590 -1.2215
H -0.2175 2.6027 -2.0170
N 1.6513 -1.2960 -2.1331
N -0.3369 -1.5998 0.9278
H 0.2073 0.5706 2.3909
C 1.0459 -1.8021 -1.0729